# Computed bond strengths of CC#CC1C=C1C(N)=O (isolated molecules, 298.15 K, ±2 kJ/mol)

bond: radicals formed | bond dissociation enthalpy (kJ/mol)
C-C: [C]#CC + NC(=O)C1=C[CH]1 | 523.7
C-C: [CH3] + [C]#CC1C=C1C(N)=O | 516.1
N-H: CC#CC1C=C1C([NH])=O + [H] | 477.4
C-H: CC#CC1[C]=C1C(N)=O + [H] | 451.6
C-C: CC#CC1[C]=C1 + N[C]=O | 398.4
C-N: CC#CC1C=C1[C]=O + [NH2] | 394.9
C-H: CC#C[C]1C=C1C(N)=O + [H] | 386.6
C-H: [CH2]C#CC1C=C1C(N)=O + [H] | 376.5